Calculated vibrations (isolated molecules, harmonic)

**C#C[C@@H]1CN(C(=O)O)CCO1, C7H9NO3**

Frequencies (harmonic, cm-1): 34, 88, 112, 137, 222, 260, 294, 361, 382, 416, 476, 529, 537, 540, 590, 646, 654, 681, 778, 798, 865, 914, 988, 1026, 1046, 1091, 1116, 1138, 1155, 1210, 1244, 1286, 1302, 1327, 1346, 1375, 1384, 1412, 1422, 1489, 1495, 1503, 1511, 1792, 2186, 2992, 3008, 3029, 3034, 3126, 3146, 3169, 3463, 3816
Zero-point energy: 100.0 kcal/mol
Entropy at 298.15 K (vibrations below 60 cm^-1 counted as 60): 414.9 J/(mol K)
Rotational constants (GHz): 2.083, 0.744, 0.570

**C#C[C@@H]1CN(C(C)=O)CCO1, C8H11NO2**

Frequencies (harmonic, cm-1): 28, 86, 110, 133, 186, 223, 269, 300, 361, 384, 413, 469, 477, 537, 572, 599, 625, 654, 681, 769, 862, 909, 959, 1007, 1021, 1036, 1057, 1086, 1110, 1140, 1157, 1241, 1267, 1289, 1308, 1321, 1375, 1378, 1395, 1407, 1417, 1474, 1483, 1490, 1498, 1501, 1506, 1727, 2186, 2984, 3007, 3024, 3028, 3052, 3123, 3126, 3146, 3156, 3176, 3463
Zero-point energy: 114.0 kcal/mol
Entropy at 298.15 K (vibrations below 60 cm^-1 counted as 60): 425.0 J/(mol K)
Rotational constants (GHz): 2.011, 0.747, 0.570

**C#C[C@@H]1CN(CN)CCO1, C7H12N2O**

Frequencies (harmonic, cm-1): 72, 100, 138, 180, 250, 268, 288, 340, 380, 392, 438, 502, 554, 585, 639, 675, 735, 792, 838, 880, 893, 931, 955, 1021, 1049, 1073, 1125, 1136, 1154, 1170, 1208, 1250, 1265, 1298, 1328, 1344, 1364, 1377, 1390, 1410, 1415, 1440, 1485, 1496, 1502, 1511, 1670, 2170, 2931, 2934, 2958, 3032, 3075, 3078, 3082, 3094, 3122, 3462, 3517, 3609
Zero-point energy: 119.2 kcal/mol
Entropy at 298.15 K (vibrations below 60 cm^-1 counted as 60): 403.2 J/(mol K)
Rotational constants (GHz): 1.919, 1.063, 0.825

**C#C[C@@H]1CN(CO)CCO1, C7H11NO2**

Frequencies (harmonic, cm-1): 79, 114, 130, 171, 251, 269, 317, 356, 387, 403, 443, 474, 543, 582, 628, 648, 676, 835, 880, 923, 992, 1030, 1037, 1064, 1102, 1112, 1129, 1158, 1174, 1218, 1240, 1276, 1300, 1317, 1337, 1375, 1384, 1396, 1410, 1424, 1452, 1488, 1498, 1505, 1531, 2185, 2953, 2960, 2988, 2998, 3011, 3044, 3089, 3109, 3125, 3465, 3826
Zero-point energy: 111.2 kcal/mol
Entropy at 298.15 K (vibrations below 60 cm^-1 counted as 60): 401.3 J/(mol K)
Rotational constants (GHz): 2.795, 0.796, 0.650